**Computed reaction enthalpies from bond strengths (isolated molecules, 298.15 K, bond dissociation enthalpies in kcal/mol, ±0.5 kcal/mol)**

NCc1cc(F)ccn1 + BrBr -> Fc1ccnc(Br)c1 + NCBr; broken C-C in NCc1cc(F)ccn1 93.0, Br-Br in BrBr 46.0; formed C-Br in Fc1ccnc(Br)c1 77.2, C-Br in NCBr 68.1; ΔH 139.0 - 145.3 = -6.3 kcal/mol